**Geometry (calculated, isolated molecules, Å, at the energy minimum)**

C=NCc1ccc(N)cc1, C8H10N2:

Rotational constants (GHz): 3.953, 0.690, 0.632

20
C=NCc1ccc(N)cc1 C8H10N2
H -2.1617 1.1213 -1.7033
H 0.4419 -0.7297 2.0525
C -1.5915 0.7231 -0.8735
C 3.4129 -1.1021 -1.0164
H 2.4626 -0.1594 1.0198
H 0.2980 1.2439 -1.7311
H 2.3576 1.4166 0.2223
H -2.0141 -0.8572 2.0886
C -0.1232 -0.3148 1.2275
H -4.1212 0.7068 -0.3711
N -3.6564 0.0099 0.1867
N 2.5910 -0.1422 -1.1015
C -1.5118 -0.3864 1.2533
C -0.2076 0.7950 -0.8872
H 3.7215 -1.5387 -0.0620
H -4.0703 -0.0522 1.1019
H 3.8341 -1.5177 -1.9250
C 2.0518 0.3705 0.1515
C -2.2628 0.1342 0.2017
C 0.5490 0.2790 0.1653

C=C/C=C/N[C@H](C=C)c1ccc(C)cc1, C14H17N:

Rotational constants (GHz): 0.615, 0.447, 0.300

32
C=C/C=C/N[C@H](C=C)c1ccc(C)cc1 C14H17N
H 0.8970 -0.0056 -4.0808
C -1.1586 -0.1510 -3.6159
H -0.3985 -2.1010 -0.0054
C -0.1219 0.0570 -4.4392
H -1.7502 -1.2620 2.6273
H 2.4368 3.9931 1.1383
C -1.0387 -0.4746 -2.2092
H -0.2727 0.2931 -5.4815
H 0.1293 3.1976 1.1103
C -0.4078 1.1403 0.8533
H -1.4565 1.3498 0.6950
H -0.5444 -3.8776 1.5633
H 3.7835 2.8537 1.0855
H -0.0422 -0.5361 -1.7901
C 1.8495 1.9298 1.2633
N -2.1399 -0.9281 -0.0769
C 2.8118 3.0515 1.5350
C -0.9165 -1.3381 0.5916
C 2.2895 0.6071 1.2022
C -2.1244 -0.6672 -1.4365
H -2.1667 -0.0773 -4.0115
H 1.7571 -1.4516 0.9282
C 1.3962 -0.4311 0.9730
H -2.9498 -1.4415 0.2276
H -1.2859 -3.5850 3.2314
H -3.1121 -0.5813 -1.8740
C 0.4906 2.1774 1.0830
C 0.0384 -0.1749 0.7967
C -1.2750 -1.9359 1.9224
H 3.3423 0.3891 1.3297
C -1.0247 -3.1997 2.2567
H 2.9647 3.1803 2.6073

C=C/C=C\N[C@H](C=C)c1ccc(C)cc1, C14H17N:

Rotational constants (GHz): 0.798, 0.359, 0.281

32
C=C/C=C\N[C@H](C=C)c1ccc(C)cc1 C14H17N
H 0.9863 -2.5686 0.0974
C 0.6229 0.5047 -2.2080
C -0.2606 -2.0475 3.2697
H 2.3548 -0.8013 -0.7286
C 2.7147 1.0165 0.2858
C 0.0448 -2.6263 1.9782
C 1.7958 -0.1234 -0.0735
H 1.5508 0.3023 -2.7295
H -1.4765 -3.6039 4.0199
C -1.0326 -2.6330 4.1965
C -2.8886 1.6993 -3.0417
C 2.4804 2.3047 0.0450
H -0.3834 -3.5924 1.7496
H -0.4164 1.0709 -3.9935
C 0.5592 0.3202 -0.8285
H 1.5833 2.6326 -0.4619
N 1.5287 -0.8703 1.1489
H -0.7343 0.4077 0.8843
H 1.2606 -0.2826 1.9227
H -1.2301 -2.1575 5.1453
H 0.1656 -1.0780 3.5076
H 3.6209 0.7151 0.7991
C -0.6468 0.5716 -0.1815
C -1.6945 1.2047 -2.2754
C -0.4863 0.9413 -2.9211
H -2.8773 1.3307 -4.0659
H -2.8990 2.7893 -3.0823
C -1.7569 1.0085 -0.8973
H -3.8164 1.3773 -2.5725
C 0.8280 -2.0592 1.0397
H -2.6888 1.1875 -0.3766
H 3.1917 3.0591 0.3480